Calculated electron affinities of radicals (gas phase, 298.15 K, machine-learned potential, ±3 kJ/mol)

radical,anion,electron affinity (kJ/mol)
CC(C)(C(=O)Oc1ccccc1)C1CCCCC1N[NH],CC(C)(C(=O)Oc1ccccc1)C1CCCCC1N[NH-],52